Reaction enthalpies from bond strengths, computed (isolated molecules, 298.15 K, bond dissociation enthalpies in kJ/mol, ±1.8 kJ/mol):

CCCBr + hydrogen sulfide (S) -> CCC(S)Br + hydrogen ([H][H]); broken C-H in CCCBr 414, S-H in hydrogen sulfide (S) 380; formed C-S in CCC(S)Br 301, H-H in hydrogen ([H][H]) 435; ΔH 794 - 736 = 58 kJ/mol

pentane (CCCCC) + hydrogen bromide (Br) -> bromoethane (CCBr) + propane (CCC); broken C-C in pentane (CCCCC) 370, Br-H in hydrogen bromide (Br) 365; formed C-Br in bromoethane (CCBr) 296, C-H in propane (CCC) 424; ΔH 735 - 720 = 15 kJ/mol

CCCCC=O + hydrogen sulfide (S) -> methanethiol (CS) + CCCC=O; broken C-C in CCCCC=O 374, S-H in hydrogen sulfide (S) 380; formed C-S in methanethiol (CS) 311, C-H in CCCC=O 425; ΔH 754 - 736 = 18 kJ/mol